**Heats of reaction, calculated (isolated molecules, 298.15 K, machine-learned potential, ±0.017 eV)**

reaction: type, reaction enthalpy (eV), Gibbs energy of reaction (eV)
COC=CCl + hydrogen ([H][H]) = COCCCl: hydrogenation of the C=C bond, -1.220, -0.873
COC=CF + hydrogen ([H][H]) = COCCF: hydrogenation of the C=C bond, -1.289, -0.937
COC=CNC(C)=O + bromine (BrBr) = COC(Br)C(Br)NC(C)=O: addition of bromine to the C=C bond, -1.225, -0.710